Calculated interaction energies (gas phase, molecules kept rigid in the shapes that they have in contact, zero with the same shapes far apart, from a machine-learned potential, ±0.1 kcal/mol):

CCN=O and O, N···H:

distance (Å)  energy (kcal/mol)
1.68          -2.0
1.88          -4.8
2.08          -5.4
2.28          -5.1
2.48          -4.4
2.78          -3.4
3.08          -2.5
3.58          -1.5
4.08          -0.9
5.08          -0.4
6.08          -0.2
8.08          -0.1

N[C@@H]1CNC1=O and CN, N···N:

distance (Å)  energy (kcal/mol)
2.50          -4.0
2.70          -7.9
2.90          -8.8
3.10          -8.3
3.30          -7.3
3.60          -5.6
3.90          -4.2
4.40          -2.5
4.90          -1.5
5.90          -0.6
6.90          -0.3
8.90          -0.1

C[P@@H]N and C=C, P···C:

distance (Å)  energy (kcal/mol)
3.44          -1.5
3.64          -2.6
3.84          -2.8
4.04          -2.7
4.24          -2.4
4.54          -1.8
4.84          -1.3
5.34          -0.8
5.84          -0.5
6.84          -0.2
7.84          -0.1
9.84          0.0

NCCBS and C1CCOC1, S···C:

distance (Å)  energy (kcal/mol)
3.66          -4.4
3.86          -5.7
4.06          -6.1
4.26          -5.9
4.46          -5.4
4.76          -4.4
5.06          -3.5
5.56          -2.2
6.06          -1.3
7.06          -0.5
8.06          -0.2
10.06         0.0

[OH3+] and OO, H···O:

distance (Å)  energy (kcal/mol)
0.93          -2.2
1.13          -32.2
1.33          -37.7
1.53          -35.2
1.73          -30.4
2.03          -23.2
2.33          -17.7
2.83          -11.8
3.33          -8.4
4.33          -5.0
5.33          -3.3
7.33          -1.8

C=C(S)[C@@H]1CO1 and c1ccoc1, S···C:

distance (Å)  energy (kcal/mol)
3.31          -1.9
3.51          -3.6
3.71          -3.9
3.91          -3.7
4.11          -3.3
4.41          -2.6
4.71          -1.9
5.21          -1.2
5.71          -0.7
6.71          -0.3
7.71          -0.1
9.71          0.0